Calculated conformers of CS/C=C\CC(F)(F)F (gas phase, atoms numbered as in the SMILES, hydrogens last, machine-learned potential, ±0.4 kJ/mol):

conformer	shape	ΔE (kJ/mol)
1	C1-S2-C3-C4 154°; C3-C4-C5-C6 99°; C4-C5-C6-F7 178°	0.00
2	C1-S2-C3-C4 -154°; C3-C4-C5-C6 140°; C4-C5-C6-F7 180°	0.19
3	C1-S2-C3-C4 -174°; C3-C4-C5-C6 -116°; C4-C5-C6-F7 61°	1.36
4	C1-S2-C3-C4 180°; C3-C4-C5-C6 0°; C4-C5-C6-F7 -180°	25.23